Relaxed molecules, computed positions (Å). Atoms in the order of the SMILES, hydrogens last

{"atoms": ["C", "C", "O", "C", "C", "O", "Si", "C", "C", "C", "H", "H", "H", "H", "H", "H", "H", "H", "H", "H", "H", "H", "H", "H"],
 "positions": [[-2.003, -2.28, 0.713], [-0.756, -3.051, 1.057], [-0.822, -4.198, 1.465], [0.569, -2.422, 0.903], [0.856, -1.183, 0.477], [-0.053, -0.267, 0.1], [0.329, 1.272, -0.439], [-1.311, 2.046, -0.8], [1.384, 1.122, -1.961], [1.244, 2.163, 0.909], [-2.865, -2.915, 0.892], [-2.066, -1.374, 1.315], [-1.975, -1.961, -0.328], [1.402, -3.052, 1.176], [1.896, -0.873, 0.425], [-1.849, 1.48, -1.56], [-1.931, 2.085, 0.095], [-1.185, 3.065, -1.167], [2.326, 0.614, -1.746], [1.628, 2.106, -2.364], [0.87, 0.556, -2.739], [2.181, 1.663, 1.16], [0.642, 2.223, 1.816], [1.489, 3.182, 0.602]]}

SMILES: CC(=O)/C=C\O[Si](C)(C)C


{"atoms": ["C", "O", "C", "C", "C", "O", "N", "C", "O", "C", "C", "C", "C", "C", "Cl", "C", "C", "H", "H", "H", "H", "H", "H", "H", "H", "H", "H", "H", "H"],
 "positions": [[1.603, -0.214, 3.633], [1.119, 0.352, 2.435], [-0.157, -0.145, 2.102], [-0.671, 0.653, 0.927], [-0.917, 2.106, 1.306], [-1.456, 2.521, 2.298], [-0.44, 2.882, 0.266], [0.188, 2.172, -0.744], [0.598, 2.648, -1.769], [0.278, 0.722, -0.283], [0.008, -0.291, -1.357], [-1.054, -0.131, -2.247], [-1.335, -1.096, -3.203], [-0.542, -2.235, -3.269], [-0.884, -3.44, -4.462], [0.524, -2.415, -2.4], [0.792, -1.438, -1.449], [1.693, -1.3, 3.545], [2.584, 0.213, 3.819], [0.941, 0.02, 4.469], [-0.846, -0.027, 2.944], [-0.099, -1.209, 1.843], [-1.638, 0.243, 0.62], [-0.535, 3.885, 0.245], [1.299, 0.602, 0.085], [-1.664, 0.763, -2.207], [-2.152, -0.969, -3.897], [1.135, -3.303, -2.474], [1.628, -1.568, -0.773]]}

SMILES: COC[C@H]1C(=O)NC(=O)[C@@H]1c1ccc(Cl)cc1


{"atoms": ["C", "C", "C", "C", "C", "O", "C", "C", "C", "C", "C", "H", "H", "H", "H", "H", "H", "H", "H", "H", "H", "H", "H", "H", "H"],
 "positions": [[1.9, -2.838, -2.001], [2.113, -2.207, -0.996], [2.367, -1.418, 0.211], [2.425, 0.054, -0.084], [1.581, 0.94, 0.441], [0.627, 0.579, 1.345], [-0.523, 1.422, 1.329], [-1.285, 1.314, 0.037], [-1.713, 2.414, -0.584], [-1.533, -0.072, -0.487], [-2.246, -0.977, 0.514], [1.716, -3.398, -2.883], [1.581, -1.61, 0.941], [3.306, -1.751, 0.655], [3.181, 0.415, -0.766], [1.623, 1.995, 0.195], [-0.23, 2.46, 1.515], [-1.127, 1.08, 2.168], [-2.294, 2.354, -1.493], [-1.497, 3.4, -0.195], [-0.576, -0.525, -0.756], [-2.117, 0.002, -1.406], [-3.205, -0.552, 0.813], [-1.644, -1.124, 1.41], [-2.43, -1.957, 0.078]]}

SMILES: C#CC/C=C\OCC(=C)CC


{"atoms": ["C", "C", "C", "C", "N", "C", "C", "O", "C", "O", "C", "C", "C", "H", "H", "H", "H", "H", "H", "H", "H", "H", "H", "H", "H", "H"],
 "positions": [[-1.865, 2.394, 2.008], [-0.877, 1.991, 1.198], [-0.72, 0.601, 0.83], [0.263, 0.077, 0.068], [1.282, 0.814, -0.555], [1.071, 1.86, -1.426], [2.292, 2.263, -2.214], [-0.001, 2.412, -1.559], [0.5, -1.388, -0.026], [1.62, -1.782, -0.323], [-0.58, -2.381, 0.242], [-1.822, -2.173, -0.208], [-0.135, -3.661, 0.881], [-1.968, 3.43, 2.292], [-2.595, 1.694, 2.392], [-0.17, 2.707, 0.808], [-1.43, -0.095, 1.256], [2.116, 0.263, -0.705], [2.191, 1.874, -3.226], [2.327, 3.347, -2.273], [3.216, 1.887, -1.782], [-2.58, -2.937, -0.103], [-2.098, -1.257, -0.71], [-0.964, -4.359, 0.96], [0.264, -3.474, 1.878], [0.664, -4.112, 0.296]]}

SMILES: C=C/C=C(\NC(C)=O)C(=O)C(=C)C